Computed geometry (isolated molecules, Å, at the energy minimum)

44
C17H21N3O3
C -2.3761 2.8544 -1.0429
C -1.1773 0.7840 0.6456
H 2.1410 -2.6765 1.1842
H 4.2286 -5.9988 3.0437
C -2.5894 0.6134 0.0850
C -0.8432 2.2715 0.7455
N -0.2357 0.1126 -0.2317
H 1.1670 -0.4129 -2.2984
C 2.6983 -1.9112 -2.5620
H -3.7921 1.3225 -1.5745
O 3.9889 -3.5926 2.2794
C 3.2408 -3.1983 -0.5930
H -3.2982 0.9588 0.8433
C -4.3855 5.4101 0.9559
O 4.7115 -5.0551 -0.6745
C -2.7639 1.3939 -1.2155
H 0.1966 2.3917 1.0476
N -3.3760 3.5183 -0.1940
H 0.5038 -0.9741 1.3693
H -4.1321 2.9874 0.1985
C 4.0423 -4.5329 1.5193
C 4.2153 -5.9553 1.9598
C 3.4363 -2.9142 -1.9462
C 1.5412 -1.4811 -0.4880
O -2.4194 5.5493 -0.3992
H 2.8600 -1.6880 -3.6067
H -2.3816 3.3681 -2.0032
H 3.4041 -6.5659 1.5627
H -2.1098 0.9715 -1.9756
N -1.0282 2.9360 -0.5329
H 4.1688 -3.4880 -2.4955
H 5.1395 -6.3522 1.5442
H -1.4734 2.6958 1.5421
C 0.5401 -0.7421 0.2970
H -4.7381 6.3460 0.5321
H -5.2242 4.7306 1.0918
C 2.2928 -2.4748 0.1338
C -3.3110 4.8490 0.0569
C 4.0283 -4.3077 -0.0016
H -2.7930 -0.4448 -0.0808
H -1.1341 0.3597 1.6584
H -0.7695 3.9116 -0.4689
H -3.9455 5.6273 1.9278
C 1.7521 -1.1970 -1.8390
SMILES: CC(=O)N[C@@H]1CC[C@@H](/N=C/c2cccc(C(=O)C(C)=O)c2)CN1

44
C17H21N3O3
H 2.0703 -1.4866 -4.6024
H -0.3595 0.5537 1.2963
N -0.0485 1.5195 1.2246
H -2.2084 0.9673 -0.3797
C 1.3560 -3.5893 0.2550
C 1.4213 -3.1891 2.7957
C 1.9023 -1.0540 -2.5093
C -1.1927 2.3554 0.8870
H 1.8088 0.9541 0.4777
O 1.4368 -4.7853 0.4506
N 1.4855 1.3883 -2.1816
H -4.9073 2.4103 3.1699
H 2.8137 0.6581 -3.4957
H -1.1651 1.7743 -2.5083
H 0.0920 0.1525 -1.1430
C 0.9718 1.5899 0.1864
H -0.4031 3.1029 -1.6505
C 2.0827 0.4042 -2.7286
C -3.9713 2.9098 3.4143
C 1.5529 -3.8167 -2.2004
C 0.4401 1.1904 -1.1951
C -1.8170 1.9866 -0.4531
C -0.7536 2.0732 -1.5438
O 0.2695 -1.7267 1.2902
H 1.0565 -2.5190 3.5669
O -3.4816 3.9001 1.2941
H -0.8394 3.3907 0.8306
C 1.7431 -3.2774 -3.4631
N -2.1270 2.2268 1.9900
H 1.7511 -3.9212 -4.3307
H -1.7607 1.7727 2.8094
H -2.6500 2.6542 -0.6631
H 1.7633 -0.9669 -0.3746
C 1.5460 -2.9782 -1.0826
H 2.5105 -3.2357 2.8162
H 1.4126 -4.8786 -2.0581
H 1.0610 -4.2033 2.9575
H -3.4495 2.3246 4.1684
C 1.7340 -1.6069 -1.2402
C 0.9650 -2.7055 1.4549
H -4.2092 3.8932 3.8094
C 1.9231 -1.9053 -3.6150
H 1.3502 2.6130 0.1315
C -3.1760 3.0798 2.1425
SMILES: CC(=O)N[C@@H]1CC[C@@H](/N=C\c2cccc(C(=O)C(C)=O)c2)CN1

21
C6H11N3O
H -2.3112 -1.0802 2.5963
C -0.0312 -1.0664 -2.3061
H -0.1276 2.2473 0.3519
N -0.3347 0.1749 0.3487
H -0.2661 -0.0288 2.4567
H 1.7266 2.2242 -1.3590
N -1.9422 -0.9479 1.6659
C 0.4682 -1.0108 0.1131
O 1.8029 0.2180 -1.4946
C -0.9876 0.1411 1.6423
C 0.4884 1.3622 0.1874
H -2.7141 -0.7454 1.0452
N -0.8610 -1.1608 -3.1051
H 1.3207 1.3797 0.9095
H 1.3153 -1.0715 0.8149
H 0.2211 1.4737 -1.9381
H -0.1553 -1.8927 0.2375
H 1.7312 -1.7852 -1.4452
H -1.4303 1.1312 1.7923
C 1.0446 -0.9540 -1.2932
C 1.0424 1.3914 -1.2204
SMILES: N#C[C@@H]1CN(CN)CCO1

23
C8H14O
H -0.7041 0.2205 1.8832
H 2.1104 -1.1257 -1.9319
C 1.8322 -0.1329 0.5869
O -2.7643 1.6396 1.5192
C -1.5219 -0.4157 1.5614
H 2.2981 -1.1184 0.5713
H 2.6200 0.6183 0.5114
H -1.8592 -2.0897 0.1808
C -2.7275 0.4534 1.3031
C 0.2320 1.4213 -0.5713
H 1.0162 2.1696 -0.6970
H -0.4760 1.5313 -1.3931
H -0.2957 1.6441 0.3535
H -1.7814 -1.0819 2.3900
H 2.4063 0.6158 -1.9665
C 0.8515 0.0203 -0.5802
C 1.6313 -0.1468 -1.8861
H 1.3421 -0.0094 1.5507
H -0.1619 -1.7868 -1.3386
H -3.6073 -0.0670 0.8821
H 0.9694 -0.0511 -2.7478
C -1.1964 -1.2491 0.3531
C -0.2138 -1.0599 -0.5338
SMILES: CC(C)(C)/C=C\CC=O

21
C7H10N2O2
C 0.0533 -0.9143 -0.3722
O 2.8361 1.2473 0.2586
H -3.3488 -0.2662 0.1900
H -1.9001 1.4173 1.3876
H -0.0966 -1.9553 -0.6557
H -1.2890 -0.9880 1.3267
C 1.3685 -0.7141 0.4084
H 2.1448 -0.5709 2.2637
C -2.4146 0.0148 -0.2705
C 1.9703 0.5503 -0.2047
N 1.2325 -0.7049 1.8464
C -1.5498 1.0158 0.4491
C 0.2616 -0.0964 -1.6381
H -2.4180 0.0513 -1.3486
H 0.6673 0.0847 2.1330
H 1.6232 1.4473 -2.0858
C -1.1574 -0.4385 0.4056
N 1.3482 0.7373 -1.4258
O -0.3963 -0.1148 -2.6480
H 2.0599 -1.5174 0.1416
H -0.9951 1.7148 -0.1611
SMILES: N[C@@H]1C(=O)NC(=O)[C@@H]1C1CC1

21
C7H10N2O2
C -2.1661 0.6205 -0.8816
N -0.2498 -2.2748 0.1437
H -0.1740 1.2695 -1.5928
H -0.5046 0.0270 1.1889
O 1.4538 2.0937 1.0394
C 0.6125 -1.1657 -0.2050
H 3.3039 0.2408 1.1255
N 2.3862 0.0102 0.7786
H -2.5575 -0.1750 -0.2657
H -1.9185 2.8295 -0.7652
C -1.7745 1.9117 -0.2177
H -1.9074 1.9964 0.8502
H 0.1370 -3.1337 -0.2274
H -2.5770 0.6679 -1.8777
H 0.7037 -1.1374 -1.2939
C 1.3482 0.9329 0.7419
C 2.0384 -1.2535 0.3406
O 2.7410 -2.2315 0.3847
C -0.7154 0.9697 -0.7045
C 0.0969 0.1908 0.2880
H -0.2770 -2.3889 1.1501
SMILES: N[C@@H]1C(=O)NC(=O)[C@H]1C1CC1